Computed electron affinities of radicals (gas phase, 298.15 K, ±0.4 kcal/mol)

radical,anion,electron affinity (kcal/mol)
[NH]C(O)CC=O,[NH-]C(O)CC=O,41.5
NC([O])CC=O,NC([O-])CC=O,60.0
NC(O)[CH]C=O,NC(O)[CH-]C=O,55.1
[CH2]C(=O)CCC(N)=O,[CH2-]C(=O)CCC(N)=O,58.3
CC(=O)[CH]CC(N)=O,CC(=O)[CH-]CC(N)=O,55.0
CC(=O)C[CH]C(N)=O,CC(=O)C[CH-]C(N)=O,44.2
CC(=O)CCC([NH])=O,CC(=O)CCC([NH-])=O,69.0
CN(C)CC[O],CN(C)CC[O-],42.3